Computed electron affinities of radicals (gas phase, 298.15 K, ±0.5 kcal/mol)

| radical | anion | electron affinity (kcal/mol) |
| --- | --- | --- |
| [C]#CCNC(=O)C(N)C(C)(C)C | [C-]#CCNC(=O)C(N)C(C)(C)C | 78.3 |
| C#CC[N]C(=O)C(N)C(C)(C)C | C#CC[N-]C(=O)C(N)C(C)(C)C | 74.2 |
| C#CCNC(=O)[C](N)C(C)(C)C | C#CCNC(=O)[C-](N)C(C)(C)C | 26.8 |
| [O]C(C=CCO)C1CC1 | [O-]C(C=CCO)C1CC1 | 67.1 |
| CC(C)(C)CC(N)[CH]C(N)=O | CC(C)(C)CC(N)[CH-]C(N)=O | 38.4 |
| CC(C)(C)CC(N)CC([NH])=O | CC(C)(C)CC(N)CC([NH-])=O | 69.9 |
| CN(CC(F)(F)F)C(=O)[CH]CO | CN(CC(F)(F)F)C(=O)[CH-]CO | 50.9 |
| CN(CC(F)(F)F)C(=O)CC[O] | CN(CC(F)(F)F)C(=O)CC[O-] | 58.5 |
| [N-]=[N+]=NC(=O)[CH]C(=O)NCc1ccccc1 | [N-]=[N+]=NC(=O)[CH-]C(=O)NCc1ccccc1 | 75.2 |
| [N-]=[N+]=NC(=O)CC(=O)[N]Cc1ccccc1 | [N-]=[N+]=NC(=O)CC(=O)[N-]Cc1ccccc1 | 76.4 |
| [NH]C=CC=CC(F)F | [NH-]C=CC=CC(F)F | 48.0 |
| [C]#CCC=CC(=O)CC(F)(F)F | [C-]#CCC=CC(=O)CC(F)(F)F | 78.4 |
| C#CCC=CC(=O)[CH]C(F)(F)F | C#CCC=CC(=O)[CH-]C(F)(F)F | 68.6 |
| [CH2]C(=O)NN(C(=O)O)N(C)C | [CH2-]C(=O)NN(C(=O)O)N(C)C | 51.7 |
| CC(=O)[N]N(C(=O)O)N(C)C | CC(=O)[N-]N(C(=O)O)N(C)C | 71.8 |
| CC(=O)NN(C([O])=O)N(C)C | CC(=O)NN(C(=O)[O-])N(C)C | 92.4 |
| C[CH]S(=O)(=O)O | C[CH-]S(=O)(=O)O | 48.1 |
| CCS([O])(=O)=O | CCS(=O)(=O)[O-] | 103.3 |